## Computed geometry and vibrations (isolated molecules, Å, at the energy minimum)

### C[Si](C)(C)N1CNC[C@H]2NCS[C@@H]21, C8H19N3SSi

32
C8H19N3SSi
H -0.358 -0.690 -2.490
H -0.302 2.118 -1.762
H -0.819 0.627 3.094
N 3.154 -0.176 -0.438
H -3.892 -0.615 0.571
H 1.346 1.871 -0.282
H -2.005 1.725 2.381
H -2.522 0.172 3.043
H -3.129 -0.639 -1.012
C 1.025 0.869 0.033
H -1.735 -2.436 1.679
H 1.337 -1.139 -0.607
C -1.725 0.677 2.492
Si -1.509 -0.127 0.824
C 1.476 0.168 -2.297
H 3.577 0.719 -0.658
H 2.989 -1.407 1.234
S 1.689 0.591 1.705
H -0.931 -2.439 0.110
H -1.714 1.059 -1.778
H 1.915 -0.575 -2.961
C -3.156 -0.110 -0.058
C 3.134 -0.355 0.998
C -0.649 1.096 -1.576
H -3.518 0.902 -0.239
N -0.404 0.781 -0.167
C -1.000 -1.912 1.064
H 1.916 1.138 -2.549
H -0.034 -1.982 1.565
C 1.761 -0.156 -0.840
H 4.050 0.002 1.459
N 0.035 0.243 -2.539

Vibrational wavenumbers, cm⁻¹: 47, 51, 99, 133, 137, 168, 176, 187, 195, 220, 228, 232, 256, 276, 329, 374, 395, 409, 470, 486, 552, 576, 635, 676, 688, 690, 693, 710, 765, 776, 782, 833, 847, 860, 863, 884, 913, 939, 981, 1006, 1070, 1082, 1114, 1128, 1138, 1165, 1178, 1214, 1257, 1281, 1284, 1287, 1293, 1296, 1337, 1344, 1361, 1383, 1400, 1405, 1454, 1463, 1463, 1466, 1473, 1478, 1481, 1488, 1500, 1502, 1505, 2960, 3010, 3016, 3019, 3026, 3028, 3028, 3079, 3097, 3104, 3104, 3107, 3113, 3114, 3130, 3148, 3151, 3491, 3506
Zero-point energy: 724.1 kJ/mol
Entropy at 298.15 K (vibrations below 60 cm^-1 counted as 60): 509.1 J/(mol K)
Rotational constants (GHz): 0.867, 0.567, 0.414

### C=C[C@H]1C[C@H](c2ccccc2)C(=O)O1, C12H12O2

26
C12H12O2
H 2.077 -3.019 -2.521
C 1.531 -2.763 -1.624
C 0.519 -1.084 -0.207
H 0.779 1.000 -0.561
C -1.167 3.202 -0.035
H -1.961 -0.125 0.114
C 1.143 -3.758 -0.736
H 0.482 3.760 1.147
C 0.139 0.347 0.038
C -1.526 1.924 0.660
C 0.138 -2.088 0.683
C 0.315 0.813 1.479
C -0.151 3.992 0.303
O -0.671 1.694 1.791
H -0.387 -1.831 1.594
O 1.161 0.504 2.263
C 0.447 -3.417 0.420
H 1.528 -0.659 -2.049
C 1.220 -1.433 -1.358
H 0.153 -4.185 1.121
H 0.055 4.895 -0.252
H 1.386 -4.791 -0.937
H -1.804 3.458 -0.874
C -1.325 0.692 -0.228
H -2.542 1.984 1.047
H -1.540 0.889 -1.275

Vibrational wavenumbers, cm⁻¹: 28, 51, 76, 95, 125, 180, 257, 282, 306, 374, 409, 452, 504, 534, 588, 610, 628, 659, 704, 710, 765, 793, 817, 855, 860, 912, 932, 959, 985, 989, 1006, 1014, 1016, 1020, 1044, 1051, 1068, 1103, 1126, 1169, 1174, 1200, 1204, 1223, 1275, 1304, 1309, 1321, 1342, 1358, 1384, 1394, 1453, 1489, 1499, 1537, 1634, 1656, 1696, 1850, 3048, 3066, 3084, 3130, 3152, 3163, 3171, 3174, 3188, 3198, 3209, 3253
Zero-point energy: 557.4 kJ/mol
Entropy at 298.15 K (vibrations below 60 cm^-1 counted as 60): 454.0 J/(mol K)
Rotational constants (GHz): 1.695, 0.402, 0.374